Computed geometry (gas phase, Å, at the energy minimum):

17
C6H6ClN3O
H -2.023 1.114 2.686
C 0.235 -1.610 -0.802
H -3.321 1.222 1.500
O -2.132 -0.885 0.633
C -1.604 0.186 0.825
H 0.004 1.427 0.559
C -2.246 1.283 1.634
N 2.268 -1.865 -1.869
N -0.345 0.506 0.350
C 0.513 -0.295 -0.385
H -1.894 2.275 1.357
C 1.753 0.190 -0.767
N 1.081 -2.349 -1.509
H 3.566 -0.279 -1.819
C 2.593 -0.631 -1.506
H -0.705 -2.071 -0.551
Cl 2.257 1.784 -0.337
SMILES: CC(=O)Nc1cnncc1Cl

28
C10H10N6O2
H -1.576 -2.441 -2.404
H 3.266 -0.129 3.453
N 0.581 0.546 0.164
C -2.583 -2.260 -2.033
H -3.587 1.845 -1.163
H -0.942 -0.792 -0.861
N -2.497 3.310 -0.236
C -0.467 1.471 0.041
C 2.388 -0.338 1.392
N 3.925 -1.908 0.784
C -2.643 2.069 -0.697
N -1.358 3.686 0.337
O -3.820 -0.206 -2.001
C 1.266 0.538 1.258
O 2.379 -1.350 -0.846
H 0.537 3.170 0.903
H -3.311 -2.566 -2.775
C 3.236 -0.558 2.467
C 2.881 -1.214 0.382
N -1.753 -0.221 -1.039
C -0.380 2.796 0.463
H 1.650 -0.706 -0.901
H -2.726 -2.853 -1.130
H 1.002 1.185 2.096
N 4.114 -1.482 2.063
C -1.647 1.088 -0.591
H 4.873 -1.875 2.587
C -2.806 -0.803 -1.714
SMILES: CC(=O)Nc1cnncc1/N=C/c1c[nH]nc1O

16
C5H6N4O
H -0.587 0.999 -3.538
H 2.085 0.554 0.336
H -1.481 -0.341 -0.448
C 0.064 -0.104 0.813
N -0.517 -0.050 -0.442
O 1.209 0.730 -1.710
C 1.403 0.223 1.099
H -0.655 -0.747 -3.302
C 0.064 0.344 -1.632
N 1.867 0.129 2.334
C -0.841 0.217 -2.829
N 1.056 -0.274 3.317
N -0.747 -0.506 1.777
H -0.831 -0.888 3.803
C -0.195 -0.566 2.991
H -1.895 0.279 -2.570
SMILES: CC(=O)Nc1cnncn1

34
C11H14N7OP
H 2.262 -2.186 -2.640
N 0.696 1.770 0.493
H -3.997 -0.044 0.122
N -1.524 0.264 -2.633
P -1.897 0.327 1.341
C -1.249 0.635 -0.359
H 2.858 1.144 2.157
H 3.594 2.716 1.776
H 3.579 -1.010 -0.843
C 2.661 2.168 1.836
C -3.686 0.532 0.991
C 2.041 2.103 0.469
H -1.178 -1.813 2.254
N -0.418 0.932 -2.899
C 0.311 1.467 -1.919
N -1.948 0.137 -1.384
H 1.198 1.999 -2.216
C 2.556 -1.317 -0.680
H -4.242 0.214 1.872
C 0.041 -1.960 -0.120
H -3.899 1.586 0.817
N 2.058 -1.017 0.506
C 0.528 -2.318 -1.394
C -1.794 -1.564 1.395
C -0.046 1.321 -0.579
C 1.818 -1.974 -1.679
N 0.783 -1.326 0.785
N -1.260 -2.237 0.234
O 2.652 2.295 -0.559
H -0.112 -2.818 -2.108
H 1.996 2.638 2.559
H -2.804 -1.933 1.568
H 0.308 1.531 1.395
H -1.886 -2.260 -0.556
SMILES: CC(=O)Nc1cnnnc1[P@@](C)CNc1cccnn1

32
C10H17N3OS
H 2.403 -0.483 -0.410
H 1.049 2.259 3.216
H -4.843 -1.048 0.472
O -2.204 -1.289 0.764
C -4.225 -0.392 -0.135
C -1.142 -1.769 -1.837
C 1.694 -0.728 0.384
H -0.402 -0.710 0.500
C 1.496 1.715 1.161
H -2.992 -0.941 -2.253
C 2.357 2.216 0.009
C 1.671 2.601 2.388
C -0.986 -2.640 -2.937
H 3.418 2.119 0.252
N 0.233 -3.053 -3.216
H -4.146 0.562 0.381
S 1.269 -2.420 -2.093
C 1.818 0.266 1.526
N -2.382 -1.188 -1.494
H 1.404 3.634 2.168
H 2.840 0.213 1.912
N 0.355 -0.695 -0.180
C 0.078 -1.518 -1.233
H 1.946 -1.734 0.742
H 1.161 -0.052 2.341
H -4.700 -0.238 -1.101
H -1.804 -2.971 -3.564
H 2.710 2.588 2.723
H 2.157 3.269 -0.189
H 0.450 1.761 0.848
H 2.165 1.665 -0.910
C -2.849 -0.999 -0.233
SMILES: CC(=O)Nc1cnsc1NCCC(C)C